# Computed conformers (isolated molecules, atoms numbered as in the SMILES, hydrogens last, ±0.1 kcal/mol)

## F[C@@]1(Br)CCC[C@@]2(Cl)C[C@@H]21

| conformer | shape | relative energy (kcal/mol) |
| --- | --- | --- |
| 1 | differs in other angles | 0.00 |
| 2 | F1 on C2 equatorial; Br3 on C2 axial; Cl8 on C7 axial; C9 on C7 equatorial; C9 on C10 equatorial | 1.40 |

## F[C@@]1(Br)CCC[C@@]2(Cl)C[C@H]21

| conformer | shape | relative energy (kcal/mol) |
| --- | --- | --- |
| 1 | differs in other angles | 0.00 |
| 2 | differs in other angles | 3.33 |

## FC1(C#C[C@@H]2CC[C@H]3CC[C@@H]3C2)N[C@@H]2CCCC[C@H]2N1

| conformer | shape | relative energy (kcal/mol) |
| --- | --- | --- |
| 1 | C4 on C5 equatorial; C9 on C8 equatorial; C10 on C11 equatorial; N13 on C14 equatorial; N20 on C19 equatorial | 0.00 |
| 2 | C4 on C5 equatorial; C9 on C8 equatorial; C10 on C11 equatorial; N13 on C14 equatorial; N20 on C19 equatorial | 1.98 |
| 3 | C4 on C5 equatorial; C9 on C8 equatorial; C10 on C11 equatorial; N13 on C14 equatorial; N20 on C19 equatorial | 2.01 |
| 4 | C4 on C5 equatorial; C9 on C8 equatorial; C10 on C11 equatorial; N13 on C14 equatorial; N20 on C19 equatorial | 2.43 |
| 5 | differs in other angles | 4.20 |

## F[C@@]1(C#C[C@@H]2CC[C@@H]3CC[C@H]3C2)N[C@H]2CCCC[C@H]2N1

| conformer | shape | relative energy (kcal/mol) |
| --- | --- | --- |
| 1 | C4 on C5 axial; C9 on C8 equatorial; C10 on C11 equatorial; N13 on C14 equatorial; N20 on C19 axial | 0.00 |
| 2 | differs in other angles | 4.08 |
| 3 | differs in other angles | 4.14 |
| 4 | differs in other angles | 6.68 |
| 5 | differs in other angles | 6.69 |

## F[C@@]1(/N=N/[C@@H]2C[C@@H]3OCCC[C@@H]3N2)C[C@H]2SCCCC[C@@H]2CS1

| conformer | shape | relative energy (kcal/mol) |
| --- | --- | --- |
| 1 | F1-C2-N3-N4 -148°; N3-N4-C5-C6 126° | 0.00 |
| 2 | F1-C2-N3-N4 166°; N3-N4-C5-C6 126° | 0.26 |
| 3 | F1-C2-N3-N4 -23°; N3-N4-C5-C6 126° | 1.08 |
| 4 | F1-C2-N3-N4 4°; N3-N4-C5-C6 126° | 1.55 |
| 5 | F1-C2-N3-N4 -137°; N3-N4-C5-C6 -114° | 2.06 |

## F[C@@]1(/N=N/[C@@H]2C[C@@H]3OCCC[C@H]3N2)C[C@H]2SCCCC[C@@H]2CS1

| conformer | shape | relative energy (kcal/mol) |
| --- | --- | --- |
| 1 | F1-C2-N3-N4 168°; N3-N4-C5-C6 125° | 0.00 |
| 2 | F1-C2-N3-N4 179°; N3-N4-C5-C6 125° | 0.02 |
| 3 | F1-C2-N3-N4 -19°; N3-N4-C5-C6 127° | 0.26 |
| 4 | F1-C2-N3-N4 147°; N3-N4-C5-C6 -110° | 0.75 |
| 5 | F1-C2-N3-N4 -64°; N3-N4-C5-C6 -124° | 1.90 |